A distorted molecule: calculated positions (Å), relaxed positions (Å), forces (kcal/mol/Å, ±0.2) and work on the way back, half of force times distance (kcal/mol); atoms in the order of the SMILES, hydrogens last

C=C(C)[C@H]1C[C@H]1N

atom	x (Å)	y (Å)	z (Å)	x0 (Å)	y0 (Å)	z0 (Å)	Fx (kcal/mol/Å)	Fy (kcal/mol/Å)	Fz (kcal/mol/Å)	work (kcal/mol)
C1	-1.146	-1.507	-1.339	-1.146	-1.507	-1.339	11.5	2.3	-2.7	0.0
C2	-0.797	-0.423	-0.636	-0.797	-0.423	-0.636	-76.6	-6.3	39.1	0.0
C3	-1.783	0.295	0.235	-1.783	0.295	0.235	-25.2	-6.3	-0.1	0.0
C4	0.445	0.185	-0.477	0.591	0.103	-0.755	112.8	-87.7	-242.3	45.5
C5	1.014	1.427	-0.169	1.014	1.427	-0.169	-10.2	70.0	50.6	0.0
C6	1.537	0.158	0.424	1.537	0.158	0.424	15.0	-6.4	65.6	0.0
N7	1.029	-0.234	1.710	1.029	-0.234	1.710	13.4	11.8	22.4	0.0
H8	-0.440	-2.009	-1.986	-0.440	-2.009	-1.986	1.1	0.3	0.5	0.0
H9	-2.148	-1.909	-1.283	-2.148	-1.909	-1.283	0.5	3.1	0.2	0.0
H10	-2.737	-0.230	0.242	-2.737	-0.230	0.242	-2.9	2.5	2.0	0.0
H11	-1.952	1.307	-0.138	-1.952	1.307	-0.138	0.1	-0.1	-0.1	0.0
H12	-1.410	0.375	1.254	-1.410	0.375	1.254	0.5	-0.5	-0.1	0.0
H13	1.076	-0.169	-1.683	1.076	-0.169	-1.683	-37.3	17.7	67.2	0.0
H14	0.280	1.954	0.423	0.280	1.954	0.423	12.7	15.3	15.4	0.0
H15	1.684	2.050	-0.742	1.684	2.050	-0.742	-8.2	-6.1	-11.6	0.0
H16	2.565	-0.093	0.187	2.565	-0.093	0.187	-6.7	-7.2	-9.0	0.0
H17	1.034	-1.241	1.804	1.034	-1.241	1.804	0.1	-0.1	-1.7	0.0
H18	1.602	0.147	2.451	1.602	0.147	2.451	-0.6	-2.3	4.7	0.0

Sum of the work: 45.5 kcal/mol. Energy above the relaxed shape: 54.8 kcal/mol